**Conformers (computed, isolated molecules, atoms numbered as in the SMILES, hydrogens last, ±0.4 kJ/mol)**

C[Si](C)(C)NC(=O)Nc1ccc(C(F)(F)F)cc1

| conformer | shape | ΔE (kJ/mol) |
| --- | --- | --- |
| 1 | C1-Si2-N5-C6 63°; Si2-N5-C6-O7 -1°; N5-C6-N8-C9 -178°; C6-N8-C9-C10 -179°; C11-C12-C13-F14 67° | 0.00 |
| 2 | C1-Si2-N5-C6 179°; Si2-N5-C6-O7 0°; N5-C6-N8-C9 -5°; C6-N8-C9-C10 -42°; C11-C12-C13-F14 -132° | 3.79 |
| 3 | C1-Si2-N5-C6 174°; Si2-N5-C6-O7 -153°; N5-C6-N8-C9 -175°; C6-N8-C9-C10 7°; C11-C12-C13-F14 -145° | 8.30 |
| 4 | C1-Si2-N5-C6 55°; Si2-N5-C6-O7 -158°; N5-C6-N8-C9 -177°; C6-N8-C9-C10 7°; C11-C12-C13-F14 -48° | 8.44 |

C[Si](C)(C)NC(=O)Nc1ccc(Cl)cc1

| conformer | shape | ΔE (kJ/mol) |
| --- | --- | --- |
| 1 | C1-Si2-N5-C6 -180°; Si2-N5-C6-O7 1°; N5-C6-N8-C9 179°; C6-N8-C9-C10 -175° | 0.00 |
| 2 | C1-Si2-N5-C6 -60°; Si2-N5-C6-O7 -1°; N5-C6-N8-C9 -4°; C6-N8-C9-C10 57° | 1.61 |
| 3 | C1-Si2-N5-C6 -61°; Si2-N5-C6-O7 0°; N5-C6-N8-C9 1°; C6-N8-C9-C10 -131° | 1.67 |
| 4 | C1-Si2-N5-C6 -174°; Si2-N5-C6-O7 153°; N5-C6-N8-C9 176°; C6-N8-C9-C10 173° | 8.46 |

C[Si](C)(C)NC(=O)Nc1ccc([N+](=O)[O-])cc1

| conformer | shape | ΔE (kJ/mol) |
| --- | --- | --- |
| 1 | C1-Si2-N5-C6 -62°; Si2-N5-C6-O7 -1°; N5-C6-N8-C9 -180°; C6-N8-C9-C10 -5°; C11-C12-N13-O14 180° | 0.00 |
| 2 | C1-Si2-N5-C6 -62°; Si2-N5-C6-O7 0°; N5-C6-N8-C9 -5°; C6-N8-C9-C10 -40°; C11-C12-N13-O14 -179° | 5.88 |
| 3 | C1-Si2-N5-C6 176°; Si2-N5-C6-O7 -154°; N5-C6-N8-C9 -179°; C6-N8-C9-C10 -167°; C11-C12-N13-O14 180° | 8.33 |
| 4 | C1-Si2-N5-C6 175°; Si2-N5-C6-O7 -156°; N5-C6-N8-C9 -176°; C6-N8-C9-C10 8°; C11-C12-N13-O14 -1° | 8.35 |